**Conformers, computed (gas phase, atoms numbered as in the SMILES, hydrogens last, from a machine-learned potential, ±0.4 kJ/mol)**

**C#C[C@]1(CO)C[C@](SC)(S[C@@H]2C[C@@H](C)[C@@H](C(F)F)C[C@H]2Br)S1**

conformer	shape	energy above the lowest (kJ/mol)
1	C2-C3-C4-O5 -61°; C3-C4-O5-H26 63°; C6-C7-S8-C9 160°; C6-C7-S10-C11 -62°; C7-S10-C11-C12 -105°; S10 on C11 equatorial; C14 on C13 axial; C16 on C15 equatorial; Br21 on C20 equatorial	0.0
2	C2-C3-C4-O5 169°; C3-C4-O5-H26 35°; C6-C7-S8-C9 155°; C6-C7-S10-C11 -62°; C7-S10-C11-C12 -106°; S10 on C11 equatorial; C14 on C13 axial; C16 on C15 equatorial; Br21 on C20 equatorial	2.8
3	C2-C3-C4-O5 169°; C3-C4-O5-H26 33°; C6-C7-S8-C9 155°; C6-C7-S10-C11 -62°; C7-S10-C11-C12 -105°; S10 on C11 equatorial; C14 on C13 axial; C16 on C15 equatorial; Br21 on C20 equatorial	6.0
4	C2-C3-C4-O5 -170°; C3-C4-O5-H26 -48°; C6-C7-S8-C9 162°; C6-C7-S10-C11 -75°; C7-S10-C11-C12 53°; S10 on C11 equatorial; C14 on C13 axial; C16 on C15 equatorial; Br21 on C20 equatorial	12.2
5	C2-C3-C4-O5 60°; C3-C4-O5-H26 161°; C6-C7-S8-C9 -70°; C6-C7-S10-C11 -55°; C7-S10-C11-C12 -109°; S10 on C11 equatorial; C14 on C13 axial; C16 on C15 equatorial; Br21 on C20 equatorial	16.0

**C#C[C@]1(CO)C[C@@](SC)(S[C@H]2C[C@H](C)[C@@H](C(F)F)C[C@H]2Br)S1**

conformer	shape	energy above the lowest (kJ/mol)
1	C2-C3-C4-O5 -174°; C3-C4-O5-H26 -57°; C6-C7-S8-C9 74°; C6-C7-S10-C11 163°; C7-S10-C11-C12 100°; S10 on C11 axial; C14 on C13 equatorial; C16 on C15 equatorial; Br21 on C20 equatorial	0.0
2	C2-C3-C4-O5 -60°; C3-C4-O5-H26 61°; C6-C7-S8-C9 -160°; C6-C7-S10-C11 64°; C7-S10-C11-C12 110°; S10 on C11 axial; C14 on C13 equatorial; C16 on C15 equatorial; Br21 on C20 equatorial	7.4
3	C2-C3-C4-O5 -177°; C3-C4-O5-H26 -54°; C6-C7-S8-C9 -165°; C6-C7-S10-C11 -86°; C7-S10-C11-C12 74°; S10 on C11 equatorial; C14 on C13 axial; C16 on C15 axial; Br21 on C20 axial	8.6
4	C2-C3-C4-O5 -170°; C3-C4-O5-H26 -51°; C6-C7-S8-C9 -49°; C6-C7-S10-C11 -57°; C7-S10-C11-C12 106°; S10 on C11 axial; C14 on C13 equatorial; C16 on C15 equatorial; Br21 on C20 equatorial	9.6
5	C2-C3-C4-O5 -177°; C3-C4-O5-H26 174°; C6-C7-S8-C9 70°; C6-C7-S10-C11 53°; C7-S10-C11-C12 113°; S10 on C11 axial; C14 on C13 equatorial; C16 on C15 equatorial; Br21 on C20 equatorial	16.5

**C#C[C@]1(CO)CC[C@@H](C(N)=O)S1**

conformer	shape	energy above the lowest (kJ/mol)
1	C2-C3-C4-O5 179°; C3-C4-O5-H16 -56°; C7-C8-C9-N10 147°; C8-C9-N10-H22 -9°	0.0
2	C2-C3-C4-O5 171°; C3-C4-O5-H16 -74°; C7-C8-C9-N10 79°; C8-C9-N10-H22 4°; hydrogen bond N10-H···O5 2.10 Å	0.0
3	C2-C3-C4-O5 -171°; C3-C4-O5-H16 -61°; C7-C8-C9-N10 -127°; C8-C9-N10-H22 -4°; hydrogen bond O5-H···O11 1.93 Å	0.2
4	C2-C3-C4-O5 -173°; C3-C4-O5-H16 -41°; C7-C8-C9-N10 -92°; C8-C9-N10-H22 -2°; hydrogen bond O5-H···O11 2.03 Å	1.7

**C#C[C@]1(CO)c2nnnc(Cl)c2C[C@H]1S(C)(=O)=O**

conformer	shape	energy above the lowest (kJ/mol)
1	C2-C3-C4-O5 -179°; C3-C4-O5-H22 -87°; C13-C14-S15-C16 -174°; hydrogen bond O5-H···O17 1.94 Å	0.0
2	C2-C3-C4-O5 -177°; C3-C4-O5-H22 -88°; C13-C14-S15-C16 -66°; hydrogen bond O5-H···O17 1.95 Å	6.0
3	C2-C3-C4-O5 54°; C3-C4-O5-H22 90°; C13-C14-S15-C16 -176°; hydrogen bond O5-H···O18 1.94 Å	6.1
4	C2-C3-C4-O5 60°; C3-C4-O5-H22 85°; C13-C14-S15-C16 -64°; hydrogen bond O5-H···O17 1.96 Å	15.7
5	C2-C3-C4-O5 61°; C3-C4-O5-H22 83°; C13-C14-S15-C16 59°; hydrogen bond O5-H···O18 1.97 Å	15.8

**C#C[C@]1(CO)c2nnnc(Cl)c2C[C@@H]1S(C)(=O)=O**

conformer	shape	energy above the lowest (kJ/mol)
1	C2-C3-C4-O5 163°; C3-C4-O5-H22 -88°; C13-C14-S15-C16 -65°	0.0
2	C2-C3-C4-O5 62°; C3-C4-O5-H22 -68°; C13-C14-S15-C16 166°	0.1
3	C2-C3-C4-O5 178°; C3-C4-O5-H22 161°; C13-C14-S15-C16 77°	1.2
4	C2-C3-C4-O5 -52°; C3-C4-O5-H22 -54°; C13-C14-S15-C16 -170°; hydrogen bond O5-H···N7 2.12 Å	3.6
5	C2-C3-C4-O5 64°; C3-C4-O5-H22 -62°; C13-C14-S15-C16 -69°	4.1

**C#C[C@]1(COC(C)C)C[C@H]1C[C@H]1CCCC[C@H](F)CC1**

conformer	shape	energy above the lowest (kJ/mol)
1	C2-C3-C4-O5 72°; C3-C4-O5-C6 -166°; C4-O5-C6-C7 81°; C9-C10-C11-C12 -97°; C10-C11-C12-C13 58°	0.0
2	C2-C3-C4-O5 68°; C3-C4-O5-C6 -166°; C4-O5-C6-C7 82°; C9-C10-C11-C12 -177°; C10-C11-C12-C13 178°	5.8
3	C2-C3-C4-O5 -150°; C3-C4-O5-C6 84°; C4-O5-C6-C7 79°; C9-C10-C11-C12 -96°; C10-C11-C12-C13 -71°	6.0
4	C2-C3-C4-O5 73°; C3-C4-O5-C6 -170°; C4-O5-C6-C7 80°; C9-C10-C11-C12 -79°; C10-C11-C12-C13 175°	6.7
5	C2-C3-C4-O5 -72°; C3-C4-O5-C6 179°; C4-O5-C6-C7 -75°; C9-C10-C11-C12 145°; C10-C11-C12-C13 62°	6.9